# Computed proton affinities (isolated molecules, 298.15 K, ±0.02 eV)

## CCC1CC(=O)N(SC)C1

ion formed	atom	proton affinity (eV)
CCC1CC(=[OH+])N(SC)C1	O	9.463
CCC1CC(=O)N([SH+]C)C1	S	8.755

## N#CN1CCC(C2CC2)CC1

ion formed	atom	proton affinity (eV)
[NH+]#CN1CCC(C2CC2)CC1	N	9.121
N#C[NH+]1CCC(C2CC2)CC1	N	8.541

## FC(F)Nc1ccco1

ion formed	atom	proton affinity (eV)
FC(F)[NH2+]c1ccco1	N	8.390

## CNc1ccnnc1Cl

ion formed	atom	proton affinity (eV)
CNc1cc[nH+]nc1Cl	N	10.015
CNc1ccn[nH+]c1Cl	N	9.659
C[NH2+]c1ccnnc1Cl	N	8.578

## O=C(O)C(C(=O)O)C1CC1

ion formed	atom	proton affinity (eV)
O=C(O)C(C(O)=[OH+])C1CC1	O	8.843